**Vibrations (computed, gas phase, harmonic)**

**COC(=O)[C@H]1C[C@](N)(C(=O)O)CCN1, C8H14N2O4**

Harmonic vibrations (cm^-1): 28, 64, 82, 131, 138, 157, 168, 223, 238, 279, 302, 330, 357, 383, 386, 420, 442, 517, 549, 604, 650, 733, 745, 748, 764, 819, 848, 883, 908, 919, 944, 972, 991, 1019, 1035, 1062, 1084, 1134, 1163, 1181, 1185, 1214, 1224, 1240, 1259, 1262, 1329, 1337, 1360, 1371, 1397, 1403, 1412, 1446, 1476, 1479, 1492, 1498, 1501, 1507, 1514, 1680, 1773, 1828, 3030, 3043, 3044, 3069, 3087, 3091, 3100, 3105, 3153, 3186, 3430, 3475, 3532, 3562
Zero-point energy: 148.0 kcal/mol
Entropy at 298.15 K (vibrations below 60 cm^-1 counted as 60): 480.3 J/(mol K)
Rotational constants (GHz): 1.422, 0.415, 0.380

**COC(=O)[C@H]1C[C@H](N)[C@@H](S)C1, C7H13NO2S**

Harmonic vibrations (cm^-1): 23, 75, 112, 149, 164, 204, 233, 258, 284, 303, 317, 344, 386, 388, 454, 643, 682, 701, 743, 786, 839, 864, 895, 931, 941, 952, 1002, 1025, 1036, 1076, 1090, 1100, 1175, 1186, 1197, 1207, 1220, 1243, 1251, 1282, 1307, 1324, 1345, 1382, 1391, 1404, 1480, 1486, 1496, 1498, 1508, 1657, 1776, 2675, 3035, 3067, 3067, 3073, 3083, 3111, 3123, 3134, 3150, 3181, 3498, 3583
Zero-point energy: 126.7 kcal/mol
Entropy at 298.15 K (vibrations below 60 cm^-1 counted as 60): 444.7 J/(mol K)
Rotational constants (GHz): 1.526, 0.642, 0.526

**COC(=O)[C@@H]1C[C@H](N)[C@H](S)C1, C7H13NO2S**

Harmonic vibrations (cm^-1): 28, 58, 104, 140, 166, 194, 224, 238, 286, 305, 343, 365, 397, 428, 465, 568, 624, 701, 764, 790, 840, 856, 893, 912, 938, 956, 997, 1011, 1044, 1048, 1103, 1137, 1164, 1186, 1205, 1214, 1223, 1250, 1279, 1289, 1303, 1326, 1346, 1364, 1387, 1398, 1478, 1490, 1496, 1499, 1509, 1649, 1786, 2698, 3020, 3054, 3058, 3064, 3070, 3090, 3124, 3143, 3146, 3177, 3505, 3594
Zero-point energy: 126.5 kcal/mol
Entropy at 298.15 K (vibrations below 60 cm^-1 counted as 60): 447.4 J/(mol K)
Rotational constants (GHz): 1.683, 0.594, 0.535

**COC(=O)[C@H]1C[C@H](N)[C@H](SC(N)=O)[C@H]1Cl, C8H13ClN2O3S**

Harmonic vibrations (cm^-1): 26, 44, 49, 92, 107, 124, 149, 158, 172, 192, 229, 241, 270, 276, 299, 354, 362, 378, 390, 429, 475, 484, 509, 583, 620, 683, 692, 714, 776, 808, 834, 876, 886, 891, 951, 986, 997, 1049, 1078, 1099, 1118, 1163, 1182, 1186, 1190, 1212, 1240, 1243, 1257, 1291, 1302, 1310, 1335, 1348, 1364, 1423, 1433, 1481, 1489, 1497, 1507, 1622, 1668, 1735, 1784, 3062, 3068, 3079, 3097, 3121, 3126, 3148, 3151, 3183, 3509, 3596, 3599, 3734
Zero-point energy: 138.9 kcal/mol
Entropy at 298.15 K (vibrations below 60 cm^-1 counted as 60): 535.3 J/(mol K)
Rotational constants (GHz): 0.925, 0.312, 0.272